# Bond dissociation enthalpies (computed, isolated molecules, 298.15 K, some bonds left out, ±1.9 kJ/mol)

## ClN1CCCCC1

{"bond": "Cl-N", "radicals_formed": "[Cl] + C1CC[N]CC1", "bond_dissociation_enthalpy_kj_per_mol": 249}
{"bond": "C-H", "radicals_formed": "ClN1CC[CH]CC1 + [H]", "bond_dissociation_enthalpy_kj_per_mol": 416}
{"bond": "C-H", "radicals_formed": "ClN1C[CH]CCC1 + [H]", "bond_dissociation_enthalpy_kj_per_mol": 419}

## FC1CCN(Br)CC1

{"bond": "Br-N", "radicals_formed": "FC1CC[N]CC1 + [Br]", "bond_dissociation_enthalpy_kj_per_mol": 204}
{"bond": "C-H", "radicals_formed": "F[C]1CCN(Br)CC1 + [H]", "bond_dissociation_enthalpy_kj_per_mol": 417}
{"bond": "C-H", "radicals_formed": "FC1[CH]CN(Br)CC1 + [H]", "bond_dissociation_enthalpy_kj_per_mol": 425}
{"bond": "C-F", "radicals_formed": "[F] + BrN1CC[CH]CC1", "bond_dissociation_enthalpy_kj_per_mol": 482}

## FC1CCN(Cl)CC1

{"bond": "Cl-N", "radicals_formed": "FC1CC[N]CC1 + [Cl]", "bond_dissociation_enthalpy_kj_per_mol": 247}
{"bond": "C-H", "radicals_formed": "F[C]1CCN(Cl)CC1 + [H]", "bond_dissociation_enthalpy_kj_per_mol": 417}
{"bond": "C-H", "radicals_formed": "FC1[CH]CN(Cl)CC1 + [H]", "bond_dissociation_enthalpy_kj_per_mol": 425}
{"bond": "C-F", "radicals_formed": "[F] + ClN1CC[CH]CC1", "bond_dissociation_enthalpy_kj_per_mol": 482}

## FN1CCC(Br)CC1

{"bond": "C-Br", "radicals_formed": "FN1CC[CH]CC1 + [Br]", "bond_dissociation_enthalpy_kj_per_mol": 298}
{"bond": "F-N", "radicals_formed": "[F] + BrC1CC[N]CC1", "bond_dissociation_enthalpy_kj_per_mol": 300}
{"bond": "C-H", "radicals_formed": "FN1[CH]CC(Br)CC1 + [H]", "bond_dissociation_enthalpy_kj_per_mol": 403}
{"bond": "C-H", "radicals_formed": "FN1C[CH]C(Br)CC1 + [H]", "bond_dissociation_enthalpy_kj_per_mol": 407}
{"bond": "C-H", "radicals_formed": "FN1CC[C](Br)CC1 + [H]", "bond_dissociation_enthalpy_kj_per_mol": 409}

## FN1CCC(Cl)CC1

{"bond": "F-N", "radicals_formed": "[F] + ClC1CC[N]CC1", "bond_dissociation_enthalpy_kj_per_mol": 301}
{"bond": "C-Cl", "radicals_formed": "FN1CC[CH]CC1 + [Cl]", "bond_dissociation_enthalpy_kj_per_mol": 357}
{"bond": "C-H", "radicals_formed": "FN1CC[C](Cl)CC1 + [H]", "bond_dissociation_enthalpy_kj_per_mol": 405}
{"bond": "C-H", "radicals_formed": "FN1[CH]CC(Cl)CC1 + [H]", "bond_dissociation_enthalpy_kj_per_mol": 406}
{"bond": "C-H", "radicals_formed": "FN1C[CH]C(Cl)CC1 + [H]", "bond_dissociation_enthalpy_kj_per_mol": 417}

## FN1CCCCC1

{"bond": "F-N", "radicals_formed": "[F] + C1CC[N]CC1", "bond_dissociation_enthalpy_kj_per_mol": 303}
{"bond": "C-H", "radicals_formed": "FN1[CH]CCCC1 + [H]", "bond_dissociation_enthalpy_kj_per_mol": 403}
{"bond": "C-H", "radicals_formed": "FN1CC[CH]CC1 + [H]", "bond_dissociation_enthalpy_kj_per_mol": 416}
{"bond": "C-H", "radicals_formed": "FN1C[CH]CCC1 + [H]", "bond_dissociation_enthalpy_kj_per_mol": 420}